# Bond dissociation enthalpies (computed, isolated molecules, 298.15 K, some bonds left out, ±3 kJ/mol)

## CC(=O)OC(=O)C(N)=C(O)C1(COC(=O)CN)Cc2snnc2N1

bond	radicals formed	bond dissociation enthalpy (kJ/mol)
C-C	[CH3] + NCC(=O)OCC1(C(O)=C(N)C(=O)O[C]=O)Cc2snnc2N1	386
C-O	CC([O])=O + NCC(=O)OCC1(C(O)=C(N)[C]=O)Cc2snnc2N1	377
C-C	CC(=O)O[C]=O + N[C]=C(O)C1(COC(=O)CN)Cc2snnc2N1	428
C-N	CC(=O)OC(=O)[C]=C(O)C1(COC(=O)CN)Cc2snnc2N1 + [NH2]	429
C-O	CC(=O)OC(=O)C(N)=[C]C1(COC(=O)CN)Cc2snnc2N1 + [OH]	473
C-C	CC(=O)OC(=O)C(N)=[C]O + NCC(=O)OC[C]1Cc2snnc2N1	382
C-C	CC(=O)OC(=O)C(N)=C(O)[C]1Cc2snnc2N1 + [CH2]OC(=O)CN	268
C-O	CC(=O)OC(=O)C(N)=C(O)C1(C[O])Cc2snnc2N1 + NC[C]=O	412
C-C	CC(=O)OC(=O)C(N)=C(O)C1(CO[C]=O)Cc2snnc2N1 + [CH2]N	367
C-N	[CH2]C(=O)OCC1(C(O)=C(N)C(=O)OC(C)=O)Cc2snnc2N1 + [NH2]	346
C-H	[CH2]C(=O)OC(=O)C(N)=C(O)C1(COC(=O)CN)Cc2snnc2N1 + [H]	410
N-H	CC(=O)OC(=O)C([NH])=C(O)C1(COC(=O)CN)Cc2snnc2N1 + [H]	369
O-H	CC(=O)OC(=O)C(N)=C([O])C1(COC(=O)CN)Cc2snnc2N1 + [H]	311
C-H	CC(=O)OC(=O)C(N)=C(O)C1([CH]OC(=O)CN)Cc2snnc2N1 + [H]	416
C-H	CC(=O)OC(=O)C(N)=C(O)C1(COC(=O)[CH]N)Cc2snnc2N1 + [H]	332
N-H	CC(=O)OC(=O)C(N)=C(O)C1(COC(=O)C[NH])Cc2snnc2N1 + [H]	422
C-H	CC(=O)OC(=O)C(N)=C(O)C1(COC(=O)CN)[CH]c2snnc2N1 + [H]	346
N-H	CC(=O)OC(=O)C(N)=C(O)C1(COC(=O)CN)Cc2snnc2[N]1 + [H]	363

## CC(=O)OC(=O)c1ccnnc1

bond	radicals formed	bond dissociation enthalpy (kJ/mol)
C-C	[CH3] + O=[C]OC(=O)c1ccnnc1	385
C-O	C[C]=O + [O]C(=O)c1ccnnc1	381
C-O	CC([O])=O + O=[C]c1ccnnc1	378
C-C	CC(=O)O[C]=O + [c]1ccnnc1	416
C-H	[CH2]C(=O)OC(=O)c1ccnnc1 + [H]	410
C-H	CC(=O)OC(=O)c1[c]cnnc1 + [H]	474
C-H	CC(=O)OC(=O)c1c[c]nnc1 + [H]	459
C-H	CC(=O)OC(=O)c1[c]nncc1 + [H]	458